Conformers, computed (isolated molecules, atoms numbered as in the SMILES, hydrogens last, ±0.1 kcal/mol):

N#Cc1ccc([C@H]2C=C2Br)cc1:

conformer: shape, ΔE (kcal/mol)
1: C5-C6-C7-C8 -34°, 0.00
2: C5-C6-C7-C8 -121°, 2.99

N#Cc1ccc([C@H]2C=C2[C@@H]2CO2)cc1:

1: C5-C6-C7-C8 -46°; C8-C9-C10-C11 -156°, 0.00
2: C5-C6-C7-C8 -21°; C8-C9-C10-C11 71°, 0.71
3: C5-C6-C7-C8 151°; C8-C9-C10-C11 -35°, 2.10

N#Cc1ccc([C@H]2C=C2N)cc1:

1: C5-C6-C7-C8 159°; C8-C9-N10-H17 24°, 0.00
2: C5-C6-C7-C8 -30°; C8-C9-N10-H17 -163°, 0.02